# Enthalpies of homolysis (computed, gas phase, 298.15 K, machine-learned potential, ±0.02 eV)

## Clc1ccc(COC=Cc2ccccc2)cc1

bond  radicals formed                                     enthalpy of homolysis (eV)
C-C   [CH]=COCc1ccc(Cl)cc1 + phenyl radical ([c]1ccccc1)  5.077
C-H   Clc1[c]cc(COC=Cc2ccccc2)cc1 + hydrogen atom ([H])   4.963
C-H   Clc1ccc(COC=Cc2cc[c]cc2)cc1 + hydrogen atom ([H])   4.897
C-H   Clc1ccc(COC=Cc2[c]cccc2)cc1 + hydrogen atom ([H])   4.888
C-H   Clc1c[c]c(COC=Cc2ccccc2)cc1 + hydrogen atom ([H])   4.886
C-H   Clc1ccc(COC=Cc2c[c]ccc2)cc1 + hydrogen atom ([H])   4.879
C-H   Clc1ccc(CO[C]=Cc2ccccc2)cc1 + hydrogen atom ([H])   4.655
C-H   Clc1ccc(COC=[C]c2ccccc2)cc1 + hydrogen atom ([H])   4.452
C-C   Clc1cc[c]cc1 + [CH2]OC=Cc1ccccc1                    4.383
C-O   [O]Cc1ccc(Cl)cc1 + [CH]=Cc1ccccc1                   4.342
C-Cl  chlorine atom ([Cl]) + [c]1ccc(COC=Cc2ccccc2)cc1    4.210
C-H   Clc1ccc([CH]OC=Cc2ccccc2)cc1 + hydrogen atom ([H])  3.698
C-O   [CH2]c1ccc(Cl)cc1 + [O]C=Cc1ccccc1                  1.901

## FC(F)(F)C=COCC1CC1

bond  radicals formed                              enthalpy of homolysis (eV)
C-F   fluorine atom ([F]) + F[C](F)C=COCC1CC1      5.220
C-H   FC(F)(F)[C]=COCC1CC1 + hydrogen atom ([H])   4.999
C-C   F[C](F)F + [CH]=COCC1CC1                     4.847
C-H   FC(F)(F)C=[C]OCC1CC1 + hydrogen atom ([H])   4.782
C-H   FC(F)(F)C=COCC1[CH]C1 + hydrogen atom ([H])  4.750
C-H   FC(F)(F)C=COC[C]1CC1 + hydrogen atom ([H])   4.670
C-O   [CH]=CC(F)(F)F + [O]CC1CC1                   4.490
C-C   [CH2]OC=CC(F)(F)F + [CH]1CC1                 4.297
C-H   FC(F)(F)C=CO[CH]C1CC1 + hydrogen atom ([H])  4.167
C-O   [O]C=CC(F)(F)F + [CH2]C1CC1                  2.969

## FC(F)(F)COC=CC1CCC1

bond  radicals formed                               enthalpy of homolysis (eV)
C-F   fluorine atom ([F]) + F[C](F)COC=CC1CCC1      5.519
C-H   FC(F)(F)CO[C]=CC1CCC1 + hydrogen atom ([H])   4.776
C-H   FC(F)(F)COC=[C]C1CCC1 + hydrogen atom ([H])   4.748
C-C   [CH]=COCC(F)(F)F + [CH]1CCC1                  4.470
C-O   [O]CC(F)(F)F + [CH]=CC1CCC1                   4.371
C-H   FC(F)(F)COC=CC1[CH]CC1 + hydrogen atom ([H])  4.367
C-H   FC(F)(F)COC=CC1C[CH]C1 + hydrogen atom ([H])  4.356
C-H   FC(F)(F)[CH]OC=CC1CCC1 + hydrogen atom ([H])  4.242
C-C   F[C](F)F + [CH2]OC=CC1CCC1                    4.152
C-H   FC(F)(F)COC=C[C]1CCC1 + hydrogen atom ([H])   3.710
C-O   [CH2]C(F)(F)F + [O]C=CC1CCC1                  2.643

## FC=COCBr

bond  radicals formed                    enthalpy of homolysis (eV)
C-F   fluorine atom ([F]) + [CH]=COCBr   5.212
C-H   F[C]=COCBr + hydrogen atom ([H])   4.958
C-H   FC=[C]OCBr + hydrogen atom ([H])   4.858
C-H   FC=CO[CH]Br + hydrogen atom ([H])  4.213
C-O   [CH]=CF + [O]CBr                   4.212
C-Br  [CH2]OC=CF + bromine atom ([Br])   2.960
C-O   [O]C=CF + [CH2]Br                  2.565

## FCC=COCc1ccco1

bond  radicals formed                          enthalpy of homolysis (eV)
C-H   FCC=COCc1c[c]co1 + hydrogen atom ([H])   5.203
C-H   FCC=COCc1[c]cco1 + hydrogen atom ([H])   5.190
C-H   FCC=COCc1cc[c]o1 + hydrogen atom ([H])   5.162
C-H   FC[C]=COCc1ccco1 + hydrogen atom ([H])   4.838
C-C   [CH2]OC=CCF + [c]1ccco1                  4.702
C-H   FCC=[C]OCc1ccco1 + hydrogen atom ([H])   4.701
C-C   [CH2]F + [CH]=COCc1ccco1                 4.498
C-O   [CH]=CCF + [O]Cc1ccco1                   4.390
C-F   fluorine atom ([F]) + [CH2]C=COCc1ccco1  4.194
C-H   F[CH]C=COCc1ccco1 + hydrogen atom ([H])  3.692
C-H   FCC=CO[CH]c1ccco1 + hydrogen atom ([H])  3.666
C-O   [O]C=CCF + [CH2]c1ccco1                  2.032

## FCOC=COC(F)(F)F

bond  radicals formed                           enthalpy of homolysis (eV)
C-F   FCOC=CO[C](F)F + fluorine atom ([F])      5.544
C-F   fluorine atom ([F]) + [CH2]OC=COC(F)(F)F  5.007
C-H   FCOC=[C]OC(F)(F)F + hydrogen atom ([H])   4.953
C-H   FCO[C]=COC(F)(F)F + hydrogen atom ([H])   4.878
C-O   [CH]=COCF + [O]C(F)(F)F                   4.648
C-H   F[CH]OC=COC(F)(F)F + hydrogen atom ([H])  4.329
C-O   [O]CF + [CH]=COC(F)(F)F                   4.165
C-O   [O]C=COCF + F[C](F)F                      3.161
C-O   [CH2]F + [O]C=COC(F)(F)F                  2.879

## N#CC=COCB(O)O

bond  radicals formed                         enthalpy of homolysis (eV)
B-O   N#CC=COC[B]O + hydroxyl radical ([OH])  6.605
C-C   [C]#N + [CH]=COCB(O)O                   5.903
O-H   N#CC=COCB([O])O + hydrogen atom ([H])   5.135
C-H   N#CC=[C]OCB(O)O + hydrogen atom ([H])   4.828
C-H   N#C[C]=COCB(O)O + hydrogen atom ([H])   4.696
C-B   [CH2]OC=CC#N + O[B]O                    4.472
C-O   [CH]=CC#N + [O]CB(O)O                   4.457
C-H   N#CC=CO[CH]B(O)O + hydrogen atom ([H])  3.966
C-O   N#CC=C[O] + [CH2]B(O)O                  2.646

## N#CCC=COCC(N)=O

bond  radicals formed                           enthalpy of homolysis (eV)
N-H   N#CCC=COCC([NH])=O + hydrogen atom ([H])  5.093
C-H   N#CC[C]=COCC(N)=O + hydrogen atom ([H])   4.921
C-H   N#CCC=[C]OCC(N)=O + hydrogen atom ([H])   4.812
C-C   [C]#N + [CH2]C=COCC(N)=O                  4.588
C-N   N#CCC=COC[C]=O + amino radical ([NH2])    4.484
C-O   [CH]=CCC#N + NC(=O)C[O]                   4.401
C-C   [CH2]C#N + [CH]=COCC(N)=O                 4.151
C-H   N#CCC=CO[CH]C(N)=O + hydrogen atom ([H])  4.036
C-C   [CH2]OC=CCC#N + N[C]=O                    3.778
C-H   N#C[CH]C=COCC(N)=O + hydrogen atom ([H])  3.549
C-O   N#CCC=C[O] + [CH2]C(N)=O                  2.692